## Enthalpies of isomers (calculated, gas phase, 298.15 K)

### C9H16N4O2S (±3 kJ/mol)

| isomer | ΔH relative to the lowest isomer listed (kJ/mol) |
| --- | --- |
| CC(C)C[C@@H](C)COC(=O)Sc1nn[nH]n1 | 0 |
| CN(C)CS[C@@H](COCO)c1ncncn1 | 1 |
| CCNS(=O)(=O)c1cnnc(C(C)(C)C)n1 | 28 |
| CO[C@@H]1c2nc(NNCN)oc2SC[C@H]1C | 63 |

### C11H18N6O2 (±1.2 kJ/mol)

| isomer | ΔH relative to the lowest isomer listed (kJ/mol) |
| --- | --- |
| CC[C@@]1(CO/C=N/O)c2nnnc(C)c2N1CNC | 0 |
| CC[C@@]1(CO/C=N\O)c2nnnc(C)c2N1CNC | 10 |